# Computed isomers (isolated molecules, 298.15 K)

## C8H8O (±0.19 kcal/mol)

isomer	enthalpy above the lowest of these (kcal/mol)
C#CC/C(O)=C/C#CC	0.0
C#CC/C(O)=C\C#CC	3.2

## C15H20O3 (±0.3 kcal/mol)

isomer	enthalpy above the lowest of these (kcal/mol)
CO[C@H]1CCCCC[C@@H]1C(=O)Oc1ccccc1	0.0
CO[C@H]1CCCCC[C@H]1C(=O)Oc1ccccc1	0.6

## C16H20ClN3O2 (±0.3 kcal/mol)

isomer	enthalpy above the lowest of these (kcal/mol)
CC(C)(C)ONc1ccc2ncncc2c1OC[C@H]1C[C@H]1Cl	0.0
CC(C)(C)ONc1ccc2ncncc2c1OC[C@H]1C[C@@H]1Cl	0.3

## C10H8N2O2 (±0.6 kcal/mol)

isomer	enthalpy above the lowest of these (kcal/mol)
O=C(O)c1ccc(-c2ccncc2)[nH]1	0.0
N#CCC(=O)Nc1cccc(C=O)c1	13.8
N#Cc1cccc(NC(=O)CC=O)c1	14.6
N#Cc1cccc(C(=O)NCC=O)c1	15.8
O=[N+]([O-])c1ccc(-c2ccccc2)[nH]1	74.4
O=[N+]([O-])c1ccc(-c2ccc[nH]2)cc1	75.1
N#CC/C=C/c1cccc([N+](=O)[O-])c1	90.2
N#Cc1cccc(/C=C/C[N+](=O)[O-])c1	90.3

## C8H5FN4O3 (±0.3 kcal/mol)

isomer	enthalpy above the lowest of these (kcal/mol)
C/C(=N\OC(=O)O)c1nc(F)ncc1C#N	0.0
C/C(=N/OC(=O)O)c1nc(F)ncc1C#N	3.6

## C7H11N3O4S2 (±0.3 kcal/mol)

isomer	enthalpy above the lowest of these (kcal/mol)
O=S(=O)(c1cn(CO)cn1)[C@]1(NO)C[C@H]1S	0.0
O=S(=O)(c1cn(CO)cn1)[C@]1(NO)C[C@@H]1S	0.7